Calculated bonds broken and formed (gas phase, 298.15 K, bond dissociation enthalpies in kJ/mol, ±2 kJ/mol)

CCC(N)C(=O)OCO + hydrogen chloride (Cl) → NC(CCCl)C(=O)OCO + hydrogen ([H][H]); broken C-H in CCC(N)C(=O)OCO 424, Cl-H in hydrogen chloride (Cl) 431; formed C-Cl in NC(CCCl)C(=O)OCO 355, H-H in hydrogen ([H][H]) 435; ΔH 855 - 790 = 65 kJ/mol

C=CC(=O)OCC=O + water (O) → acrylic acid (C=CC(=O)O) + O=CCO; broken C-O in C=CC(=O)OCC=O 416, O-H in water (O) 496; formed C-O in acrylic acid (C=CC(=O)O) 455, O-H in O=CCO 454; ΔH 912 - 909 = 3 kJ/mol